Isomers (calculated, gas phase, 298.15 K):

**C12H15NO3 (±1.1 kJ/mol)**

isomer: relative enthalpy (kJ/mol)
COCCC(=O)/C=C(\O)c1ccc(N)cc1: 0
COCCC(=O)/C=C(/O)c1ccc(N)cc1: 56

**C13H24FN3O2 (±1.2 kJ/mol)**

CC(=O)N[C@@H]1C[C@@H](F)[C@@H](CN)[C@@]2(CN)CCOC[C@H]12: 15
CC(=O)N[C@@H]1C[C@@H](F)[C@H](CN)[C@@]2(CN)CCOC[C@H]12: 1
CC(=O)N[C@@H]1C[C@H](F)[C@@H](CN)[C@@]2(CN)CCOC[C@H]12: 6
CC(=O)N[C@@H]1C[C@@H](F)[C@H](CN)[C@@]2(CN)CCOC[C@@H]12: 0

**C14H11N (±3 kJ/mol)**

C#Cc1cncc(Cc2ccccc2)c1: 166
N#Cc1ccccc1Cc1ccccc1: 0
C#Cc1cnccc1Cc1ccccc1: 159
C#Cc1ccc(Cc2ccccc2)cn1: 169
C#Cc1ccncc1Cc1ccccc1: 163
C#Cc1cccc(Cc2ccccc2)n1: 161

**C8H14N2O (±2 kJ/mol)**

CC(C)(C)CNc1cnoc1: 67
Cc1nnoc1CC(C)(C)C: 27
CCOCN(C)c1ccc[nH]1: 0